# Molecules in contact (calculated, isolated molecules, best geometry found, against the relaxed molecules far apart, ±0.4 kJ/mol)

| pair | binding energy (kJ/mol) | closest contact |
| --- | --- | --- |
| CS(C)=O with S=C=S | 12.4 | O···S 3.01 Å |
| CO/C=C/CCl with CCl | 16.8 | Cl···H 2.78 Å |
| C=C(C)CCN with Oc1ccccc1 | 22.2 | H···H 2.37 Å |
| S[C@@H]1COCO1 with Nc1ccccc1 | 26.6 | O···H 2.69 Å |
| C[S@@](=O)C(Cl)Cl with C=O | 28.5 | H···O 2.18 Å |
| c1cc[nH+]cc1 with NO | 63.8 | H···N 1.75 Å |

13
CS(C)=O and S=C=S, binding energy 12.4 kJ/mol
C -1.2445 -0.7638 -1.5132
S 0.4546 -0.2060 -1.6637
C 1.1130 -1.2348 -0.3485
O 0.4828 1.1895 -1.1601
H -1.8314 -0.1831 -2.2195
H -1.3054 -1.8230 -1.7581
H -1.5842 -0.5728 -0.4968
H 0.5799 -1.0081 0.5733
H 2.1643 -0.9800 -0.2439
H 1.0079 -2.2843 -0.6181
S 0.1931 2.2051 1.6588
C 0.0536 2.6204 3.1485
S -0.0837 3.0410 4.6413

18
CO/C=C/CCl and CCl, binding energy 16.8 kJ/mol
C -2.0380 1.6869 -1.0312
O -1.0470 0.8412 -1.5871
C -0.6210 -0.1623 -0.7934
C -1.0372 -0.4549 0.4441
C -0.4665 -1.6152 1.1690
Cl 0.4027 -1.0883 2.6667
H -2.2720 2.4237 -1.7913
H -2.9341 1.1178 -0.7784
H -1.6624 2.1836 -0.1352
H 0.1419 -0.7499 -1.2866
H -1.7885 0.1307 0.9528
H -1.2288 -2.3020 1.5236
H 0.2623 -2.1512 0.5682
C 2.8572 0.1670 0.0856
Cl 2.8625 -1.4293 -0.7090
H 2.3754 0.8736 -0.5801
H 2.3070 0.0774 1.0147
H 3.8866 0.4512 0.2678